A distorted molecule, calculated positions (Å) and forces (kcal/mol/Å, ±0.2). Atoms in the order of the SMILES, hydrogens last

O=C(O)CCCCO

Energy above the relaxed shape: 12.0 kcal/mol

Positions:
O1 0.974 -0.107 1.799
C2 1.517 0.313 0.806
O3 2.479 1.290 0.977
C4 1.284 -0.154 -0.602
C5 0.060 -1.044 -0.777
C6 -1.249 -0.281 -0.960
C7 -1.657 0.588 0.220
O8 -1.868 -0.157 1.402
H9 2.580 1.479 1.799
H10 1.246 0.725 -1.248
H11 2.195 -0.688 -0.881
H12 -0.018 -1.718 0.078
H13 0.218 -1.671 -1.655
H14 -1.178 0.353 -1.849
H15 -2.050 -1.000 -1.141
H16 -0.919 1.381 0.390
H17 -2.601 1.080 -0.009
H18 -1.000 -0.363 1.764

Forces:
O1 -7.3 -7.4 -6.1
C2 16.4 20.0 34.4
O3 -33.3 -58.1 -224.5
C4 8.5 8.0 1.2
C5 -0.6 -0.3 2.0
C6 -0.6 0.5 0.0
C7 0.0 -0.7 0.3
O8 0.3 0.1 -0.5
H9 15.6 36.6 193.4
H10 0.3 0.1 -0.3
H11 0.0 0.2 0.0
H12 -0.1 0.3 -0.5
H13 0.6 0.5 0.4
H14 0.1 0.0 0.1
H15 0.2 -0.1 0.0
H16 0.1 0.2 0.0
H17 -0.1 0.1 0.0
H18 -0.1 -0.1 0.2